A relaxed molecule, computed positions (bohr). Atoms in the order of the SMILES, hydrogens last

atom x y z
C1 -5.510 0.574 -1.823
C2 -4.567 -1.016 0.373
N3 -1.831 -1.111 0.525
C4 -0.517 -2.721 -0.973
O5 -1.485 -4.317 -2.311
N6 2.113 -2.513 -0.827
C7 3.369 -0.444 0.159
C8 4.004 0.203 2.558
C9 5.196 2.626 2.402
C10 5.211 3.248 -0.082
O11 4.086 1.417 -1.487
H12 -7.567 0.588 -1.872
H13 -4.821 -0.202 -3.599
H14 -4.855 2.518 -1.657
H15 -5.259 -0.274 2.164
H16 -5.235 -2.950 0.186
H17 -0.890 0.272 1.418
H18 2.983 -3.535 -2.176
H19 3.683 -0.937 4.211
H20 5.962 3.734 3.924
H21 5.931 4.840 -1.113

SMILES: CCNC(=O)Nc1ccco1